Enthalpies of isomers (calculated, isolated molecules, 298.15 K, from a machine-learned potential, ±0.2 kcal/mol)

C14H15N:

isomer	relative enthalpy (kcal/mol)
N#C[C@H]1CCC=C[C@H]1Cc1ccccc1	0.0
N#C[C@H]1CCC=C[C@@H]1Cc1ccccc1	0.5

C8H17ClN2O3:

isomer	relative enthalpy (kcal/mol)
CO[C@]1(Cl)OCCC[C@]1(CCO)NN	0.0
CO[C@]1(Cl)OCCC[C@@]1(CCO)NN	0.3